Calculated geometry and vibrations (gas phase, Å, at the energy minimum)

**COC(=O)[C@@H]1N[C@@H]2NCCC[C@@H]2[C@@H]1[C@@H](C)c1cnsn1, C13H20N4O2S**

40
C13H20N4O2S
C -1.04 -0.21 -0.20
H -1.36 -1.64 1.41
C 0.12 -0.41 -3.82
H 0.71 -0.94 -1.23
H -1.47 -0.02 4.03
H -0.50 -2.94 -0.38
H -0.31 2.15 1.75
H 1.14 -0.78 -3.85
H -0.37 -3.00 -2.14
N -0.42 0.12 -4.90
H 2.27 2.07 -3.18
H 1.14 1.02 3.22
H 1.99 -1.31 3.22
H 0.36 -1.92 3.46
C 0.52 0.22 3.65
C -0.73 -0.41 -2.68
C -0.78 -0.74 1.22
H -2.43 0.29 2.12
H -2.11 -0.25 -0.38
O 1.53 2.09 0.42
H 1.32 -0.24 1.11
S -1.92 0.58 -4.49
H 0.70 0.22 4.72
H -1.89 -2.53 -1.39
C 0.69 -1.03 1.52
N -0.88 0.54 3.43
C -0.38 -0.98 -1.34
H -1.34 1.85 -0.78
O 0.94 1.72 -1.71
C -0.72 1.31 -0.07
N -1.06 1.64 1.31
C -1.35 0.42 2.06
H 2.43 3.16 -1.77
C 0.94 -1.11 3.02
C -0.81 -2.46 -1.31
H 0.99 -1.96 1.02
C 2.25 2.14 -2.10
C 0.71 1.73 -0.39
H 3.00 1.49 -1.66
N -1.91 0.11 -2.93

Vibrational wavenumbers, cm⁻¹: 17, 34, 49, 63, 78, 93, 120, 152, 166, 168, 175, 204, 209, 249, 255, 280, 308, 331, 346, 381, 415, 439, 466, 495, 505, 536, 601, 633, 656, 685, 705, 722, 727, 732, 745, 792, 813, 828, 855, 875, 887, 892, 916, 928, 943, 961, 990, 1002, 1029, 1052, 1060, 1074, 1087, 1126, 1141, 1149, 1164, 1184, 1185, 1186, 1198, 1210, 1217, 1220, 1250, 1264, 1286, 1304, 1316, 1318, 1325, 1349, 1355, 1360, 1369, 1374, 1391, 1395, 1407, 1412, 1428, 1433, 1474, 1484, 1486, 1494, 1497, 1503, 1504, 1507, 1508, 1509, 1536, 1779, 3014, 3016, 3028, 3032, 3037, 3038, 3041, 3044, 3050, 3062, 3074, 3090, 3096, 3114, 3128, 3146, 3175, 3208, 3549, 3558
Zero-point energy: 211.3 kcal/mol
Entropy at 298.15 K (vibrations below 60 cm^-1 counted as 60): 584.5 J/(mol K)
Rotational constants (GHz): 0.605, 0.213, 0.192

**COC(=O)[C@@H]1N[C@@H]2NCCC[C@@H]2[C@H]1[C@H](C)c1cnsn1, C13H20N4O2S**

40
C13H20N4O2S
N 3.86 1.04 -2.52
H 0.58 -1.18 0.04
N 2.80 -1.03 -1.67
H 0.40 -1.70 -3.64
C -1.46 -0.47 -0.18
C 1.92 -0.12 -2.06
H -0.85 1.26 1.78
C -1.89 0.98 0.04
C 0.05 -0.35 -0.44
C -3.42 0.33 1.84
C 0.42 1.02 0.25
H -0.98 -1.89 -2.56
H 0.83 1.70 -0.50
H -4.45 0.49 2.15
H 2.02 1.93 -2.92
N -0.79 1.58 0.82
H 3.67 1.31 2.63
C 2.54 1.06 -2.55
C 0.09 -1.70 -2.60
H -0.08 0.44 -2.44
H -3.42 2.08 0.76
H -3.34 -1.73 2.45
C -3.17 -1.14 1.55
C 3.73 0.62 1.80
O 1.19 0.56 2.48
H 3.63 -0.40 2.16
H -3.87 -1.47 0.78
H -1.53 -2.37 0.83
H -1.05 -1.04 1.86
C 0.45 -0.38 -1.93
N -3.20 1.10 0.62
H 4.66 0.74 1.26
S 4.28 -0.41 -1.90
H -2.77 0.65 2.67
C -1.74 -1.32 1.06
H -1.99 -0.89 -1.04
H -1.91 1.50 -0.92
C 1.45 0.81 1.33
O 2.70 0.90 0.84
H 0.61 -2.52 -2.10

Vibrational wavenumbers, cm⁻¹: 18, 32, 54, 65, 72, 95, 99, 140, 149, 187, 198, 206, 227, 236, 261, 269, 298, 336, 346, 380, 421, 436, 463, 478, 505, 539, 618, 656, 673, 689, 730, 738, 750, 760, 768, 814, 820, 865, 873, 894, 900, 911, 926, 937, 952, 970, 993, 1015, 1039, 1042, 1066, 1083, 1086, 1107, 1123, 1133, 1151, 1169, 1184, 1186, 1200, 1208, 1215, 1225, 1246, 1268, 1273, 1292, 1307, 1313, 1321, 1344, 1346, 1350, 1360, 1376, 1386, 1393, 1405, 1414, 1423, 1438, 1472, 1485, 1487, 1496, 1502, 1504, 1505, 1506, 1506, 1525, 1527, 1786, 2952, 3018, 3019, 3023, 3038, 3042, 3046, 3060, 3066, 3067, 3081, 3087, 3092, 3122, 3136, 3151, 3182, 3212, 3486, 3546
Zero-point energy: 211.5 kcal/mol
Entropy at 298.15 K (vibrations below 60 cm^-1 counted as 60): 585.0 J/(mol K)
Rotational constants (GHz): 0.591, 0.216, 0.184

**COC(=O)[C@@H]1NC[C@@H](C)N1, C6H12N2O2**

22
C6H12N2O2
H -1.28 -0.35 2.66
C -1.16 -2.69 0.70
H -0.12 1.29 1.62
N -0.94 1.01 1.09
C -0.57 -1.31 0.80
H 2.69 2.95 -1.51
H -1.15 1.23 -1.02
O 1.69 1.56 0.42
C 0.90 1.35 -0.48
H 3.22 1.27 -1.70
H 2.56 2.15 -3.10
H -1.22 -0.95 -1.09
N -0.43 -0.68 -0.52
H -2.15 -2.65 0.26
C 2.50 2.01 -2.03
H 0.43 -1.36 1.25
H -0.53 -3.34 0.08
O 1.16 1.57 -1.76
H -1.25 -3.15 1.69
C -0.49 0.78 -0.28
C -1.40 -0.29 1.58
H -2.46 -0.42 1.34

Vibrational wavenumbers, cm⁻¹: 49, 59, 113, 153, 178, 228, 234, 260, 320, 357, 408, 464, 590, 670, 729, 756, 848, 850, 892, 906, 955, 964, 1009, 1047, 1072, 1124, 1154, 1166, 1186, 1187, 1219, 1245, 1267, 1309, 1337, 1348, 1388, 1394, 1418, 1464, 1478, 1497, 1501, 1505, 1508, 1509, 1522, 1792, 3020, 3030, 3038, 3068, 3073, 3107, 3113, 3128, 3151, 3184, 3508, 3523
Zero-point energy: 119.5 kcal/mol
Entropy at 298.15 K (vibrations below 60 cm^-1 counted as 60): 418.9 J/(mol K)
Rotational constants (GHz): 2.933, 0.777, 0.701

**COC(=O)[C@@H]1NC[C@@H](S(N)(=O)=O)[C@@H]1NN, C6H14N4O4S**

29
C6H14N4O4S
H 0.86 -3.41 -1.52
C 0.87 -2.93 -2.49
H -1.28 -1.91 1.24
O -1.71 0.33 2.68
C -0.75 0.51 -0.20
H 1.89 -2.87 -2.86
H -0.69 3.40 2.61
O 0.42 1.34 3.49
H 2.31 1.08 0.79
N 1.16 1.58 -0.96
S -0.57 1.18 2.48
C 0.26 0.53 -1.36
N -1.16 2.67 2.09
H -1.58 -2.55 -0.24
H 0.58 -0.37 1.26
H -1.32 1.44 -0.28
C 0.21 0.63 1.00
O 1.99 -1.11 -0.98
N -1.70 -0.57 -0.21
C 0.95 -0.82 -1.53
H -0.25 0.77 -2.29
H 0.23 -3.45 -3.20
O 0.31 -1.61 -2.38
N -1.11 -1.79 0.25
H -2.46 -0.32 0.41
C 1.35 1.52 0.51
H -2.16 2.71 2.19
H 1.29 2.52 0.93
H 2.05 1.50 -1.43

Vibrational wavenumbers, cm⁻¹: 36, 61, 67, 98, 107, 134, 167, 170, 193, 202, 220, 236, 270, 288, 331, 352, 361, 393, 415, 443, 480, 530, 570, 606, 637, 652, 733, 742, 796, 827, 843, 890, 927, 956, 984, 1008, 1023, 1042, 1078, 1087, 1103, 1140, 1160, 1168, 1183, 1192, 1218, 1234, 1245, 1252, 1272, 1311, 1321, 1335, 1374, 1392, 1395, 1414, 1462, 1477, 1496, 1508, 1518, 1535, 1596, 1669, 1783, 3055, 3062, 3072, 3090, 3100, 3107, 3145, 3177, 3460, 3516, 3541, 3561, 3577, 3653
Zero-point energy: 148.4 kcal/mol
Entropy at 298.15 K (vibrations below 60 cm^-1 counted as 60): 524.4 J/(mol K)
Rotational constants (GHz): 1.082, 0.371, 0.329

**COC(=O)[C@@H]1NC[C@H](S(N)(=O)=O)[C@@H]1NN, C6H14N4O4S**

29
C6H14N4O4S
H 1.03 0.52 -1.10
H 0.02 -0.22 1.52
H 1.61 -4.47 0.49
H 1.00 2.10 2.09
O 0.06 -2.24 -2.00
N 0.25 2.79 2.08
C -0.17 0.02 0.48
C -1.02 -1.07 -0.21
O 0.37 -2.92 0.12
O -1.62 3.72 0.79
H -1.96 1.09 1.07
C 1.30 -3.90 -0.38
H 2.16 1.82 0.17
C -1.70 1.06 -1.07
H -0.38 2.76 2.86
H -1.57 -0.72 -2.13
H -0.99 1.48 -1.79
C -0.14 -2.13 -0.82
H 2.14 -3.40 -0.85
N 2.05 0.91 0.60
O 0.49 3.10 -0.35
S -0.51 2.85 0.64
H 0.81 -4.54 -1.11
C -1.15 1.21 0.35
H -1.65 -1.55 0.55
H -2.65 1.57 -1.20
N -1.85 -0.40 -1.21
H 2.94 0.43 0.57
N 1.12 0.13 -0.17

Vibrational wavenumbers, cm⁻¹: 33, 62, 85, 98, 135, 144, 160, 197, 201, 214, 233, 244, 272, 322, 347, 354, 396, 409, 437, 482, 490, 529, 600, 621, 662, 676, 713, 747, 806, 829, 866, 894, 920, 950, 965, 1002, 1014, 1054, 1060, 1107, 1115, 1128, 1174, 1185, 1193, 1198, 1215, 1223, 1256, 1273, 1284, 1299, 1310, 1340, 1350, 1371, 1392, 1411, 1474, 1490, 1497, 1508, 1521, 1544, 1590, 1666, 1796, 3026, 3045, 3067, 3067, 3109, 3114, 3150, 3183, 3445, 3472, 3505, 3539, 3574, 3631
Zero-point energy: 148.8 kcal/mol
Entropy at 298.15 K (vibrations below 60 cm^-1 counted as 60): 514.6 J/(mol K)
Rotational constants (GHz): 1.168, 0.336, 0.297

**COC(=O)[C@@H]1NC[C@](S)(NN)C[C@@]1(C(F)(F)P(C)C)[Si](C)(C)C, C13H28F2N3O2PSSi**

51
C13H28F2N3O2PSSi
N -2.41 -2.24 -1.09
C -2.21 -1.62 1.21
C 0.78 -0.30 -0.96
H 1.65 -1.42 -3.69
H -1.80 0.31 -1.60
N -0.76 -1.67 1.33
H 2.39 -2.92 -3.13
H -0.86 4.01 1.47
H -2.05 2.85 -1.43
C 1.89 -2.90 -0.25
C -0.83 2.92 1.53
H -2.63 -2.62 1.33
H -2.30 0.99 -0.08
C 1.12 -0.35 2.09
C 1.71 2.88 -0.18
O 1.60 0.88 2.28
H -0.62 2.58 -2.43
H -0.78 4.06 -1.49
H -0.46 -2.19 2.15
S -4.35 -0.74 -0.26
H 2.12 2.62 -1.16
C -0.27 0.31 -0.02
H 3.12 1.98 3.01
Si -0.04 2.25 -0.03
C 2.08 -1.92 -2.83
C -2.56 -1.11 -0.18
N -2.44 -1.85 -2.46
C -0.22 -0.32 1.39
H 2.16 -3.88 -0.65
O 1.65 -1.35 2.50
H -2.66 -0.96 1.96
H 3.62 0.41 2.31
H -1.53 -2.70 -0.88
H 1.68 3.98 -0.11
H 2.83 0.46 3.90
P 0.82 -2.12 -1.50
H 1.36 -3.04 0.69
C -0.97 2.99 -1.48
H -4.33 0.32 0.56
H -0.27 2.66 2.43
H 2.80 -2.33 -0.07
H -1.49 -1.87 -2.83
F 0.68 0.39 -2.15
C -1.75 0.16 -0.52
H -0.85 0.32 2.03
H 2.95 -1.37 -2.48
C 2.88 0.93 2.92
F 2.02 0.02 -0.45
H -1.86 2.58 1.66
H -2.97 -2.55 -2.96
H 2.37 2.51 0.59

Vibrational wavenumbers, cm⁻¹: 48, 55, 74, 80, 85, 90, 100, 106, 116, 132, 153, 157, 158, 168, 174, 180, 186, 191, 193, 194, 209, 217, 218, 228, 241, 246, 250, 258, 262, 269, 285, 288, 296, 310, 322, 338, 354, 365, 391, 416, 438, 468, 495, 525, 563, 570, 624, 639, 686, 693, 695, 698, 703, 730, 730, 756, 774, 780, 785, 812, 842, 856, 864, 872, 877, 882, 892, 906, 919, 942, 947, 965, 975, 998, 1006, 1039, 1065, 1090, 1096, 1106, 1110, 1155, 1170, 1184, 1214, 1221, 1231, 1264, 1284, 1288, 1290, 1298, 1316, 1318, 1322, 1333, 1335, 1384, 1396, 1404, 1454, 1462, 1462, 1465, 1465, 1466, 1471, 1474, 1476, 1477, 1483, 1485, 1487, 1494, 1497, 1507, 1511, 1675, 1790, 2686, 2935, 2970, 3025, 3030, 3033, 3039, 3043, 3045, 3065, 3098, 3106, 3108, 3113, 3117, 3124, 3126, 3128, 3132, 3150, 3151, 3159, 3178, 3185, 3431, 3459, 3533, 3566
Zero-point energy: 261.0 kcal/mol
Entropy at 298.15 K (vibrations below 60 cm^-1 counted as 60): 758.6 J/(mol K)
Rotational constants (GHz): 0.258, 0.202, 0.176